Computed geometry (gas phase, Å, at the energy minimum)

**O=C(Nc1cn[nH]n1)[C@@]12CC[C@H]3CCNC[C@@]31CCOC2, C14H21N5O2**

42
O=C(Nc1cn[nH]n1)[C@@]12CC[C@H]3CCNC[C@@]31CCOC2 C14H21N5O2
C 0.4351 0.7205 -0.2105
O -1.8538 -0.1642 -0.3654
C 0.4186 -0.1506 2.0729
H 2.5334 -2.6929 1.3984
H -0.5933 -1.9689 -0.0445
H -0.2864 -2.1694 2.4315
H 1.8744 -2.8289 3.5085
N -2.5969 2.2716 -3.5619
H -0.1608 -1.2131 -2.1858
N -4.5731 1.2708 -3.1710
C -3.6930 0.8096 -2.2803
N -3.8730 2.1211 -3.8917
H 1.1011 2.2263 1.2150
C -0.9736 0.5351 -0.8316
C 0.7626 -1.4483 -1.6522
H 2.4320 1.1812 -0.8351
C 0.1583 1.8218 0.8389
H -1.5566 0.7416 1.6687
H -0.5958 1.5901 2.8898
H -3.9547 0.0862 -1.5352
C 0.4634 -1.7443 -0.1551
C -0.5491 1.0221 1.9608
C -2.4634 1.4401 -2.5314
H 2.2368 -1.1375 3.8056
H 1.0200 -2.6224 0.1646
O 1.7322 -0.4181 -1.8855
H 2.9589 -1.0116 -0.0053
H 1.1933 -2.3225 -2.1336
C 1.7893 -1.8284 3.0854
H -0.4337 2.6480 0.4453
C 1.4926 0.8591 -1.2885
H 1.2881 0.3640 2.5047
H 1.2666 1.5817 -2.0784
H -0.1150 -1.2077 3.9043
C 0.8982 -0.5048 0.6410
N 2.6124 -1.8062 1.8703
C 0.3144 -1.3995 2.9189
H -4.2798 2.6317 -4.6529
H 2.8766 0.1888 1.2861
C 2.4211 -0.7247 0.8956
N -1.2255 1.3366 -1.9129
H -0.5020 1.9161 -2.2971

Rotational constants (GHz): 0.760, 0.191, 0.177

**O=C(Nc1cn[nH]n1)[C@@]12CC[C@H]3CCNC[C@]31CCOC2, C14H21N5O2**

42
O=C(Nc1cn[nH]n1)[C@@]12CC[C@H]3CCNC[C@]31CCOC2 C14H21N5O2
H 0.6178 0.3441 -2.9042
H -1.8212 0.1918 -2.9336
H -3.4381 0.0891 -1.0147
H 1.2639 0.5601 4.3079
H 2.0940 -2.6756 -1.1970
H 2.2268 -3.3566 4.4828
H -3.7382 1.5075 -2.0286
C 0.1889 0.6659 1.4332
C -1.9823 1.3742 0.6934
H -1.3283 -1.6085 -2.0182
O -2.8581 1.9197 -0.2653
C -1.6883 0.8330 -2.0595
C -3.0159 1.0419 -1.3613
H 2.1394 -0.3523 -0.3692
N 1.3522 -2.4001 2.9096
H 1.0679 -2.1904 -2.5569
H -1.3446 1.7998 -2.4271
C 1.3752 -0.4670 4.0253
H 1.0874 2.5637 -2.3254
C 1.1147 1.9107 -1.4544
H -1.9104 2.0985 1.5009
C -0.5650 1.0918 0.1511
H -0.1135 -3.0888 -0.5793
H 2.7128 -0.4022 -2.0276
C 1.8307 -0.5408 -1.3998
H -2.4088 0.4442 1.0958
H -0.6518 3.0202 -0.8079
H 2.1337 1.9454 -1.0673
H -1.7649 -1.4464 -0.3183
H 0.5804 2.9110 0.4352
O 0.4618 1.5251 2.2591
H 0.3496 -1.3317 0.8913
N 0.4174 -0.6498 1.6660
N 0.1743 -2.1212 -0.6287
C 0.7523 0.4534 -1.8230
C -0.9560 -1.2909 -1.0351
N 1.9175 -1.3781 4.8344
C 0.1097 2.3712 -0.3808
C -0.6102 0.2049 -1.1426
C 1.3281 -1.9683 -1.5117
C 1.0227 -1.1106 2.8254
N 1.8763 -2.4879 4.1260

Rotational constants (GHz): 0.539, 0.241, 0.210

**O=C(Nc1cn[nH]n1)[C@@H]1C[C@@H]2CCCC[C@H]21, C11H16N4O**

32
O=C(Nc1cn[nH]n1)[C@@H]1C[C@@H]2CCCC[C@H]21 C11H16N4O
H 2.8101 -2.8108 2.0332
C -2.1163 1.0874 -3.0337
H -0.0888 0.4836 -3.4463
C -0.0311 1.5168 -1.5656
H -1.6607 -1.7525 0.1723
N 1.3631 -0.1761 2.2199
H -2.6301 1.9950 -2.7025
H 4.8278 -0.5951 4.7418
C -0.5342 0.0195 0.7238
H -2.6383 -0.6914 1.2285
C -1.8779 -0.7223 0.4517
H -0.3625 2.2069 -3.5987
H -2.4341 1.1503 -0.4256
C -0.5978 1.3353 -2.9862
C 0.6073 -0.7965 1.2613
C -2.5954 -0.0815 -2.1532
H 1.0564 1.6017 -1.6025
C 3.0872 -1.9909 2.6644
O 0.8600 -1.9171 0.8604
H -2.4130 0.9236 -4.0706
H -0.1170 -0.5971 -1.2629
C -2.0331 0.1930 -0.7803
N 3.1637 -0.0217 3.7135
H -0.7009 0.9298 1.3028
H -2.2058 -1.0294 -2.5340
H -0.4236 2.4334 -1.1159
C 2.4827 -0.7330 2.8193
N 4.1443 -2.0333 3.4770
C -0.5138 0.3123 -0.7985
H -3.6850 -0.1399 -2.1685
N 4.1370 -0.8541 4.0627
H 1.1199 0.7537 2.5126

Rotational constants (GHz): 1.644, 0.214, 0.206

**O=C(Nc1cn[nH]n1)[C@@H]1C[C@H]2CCCC[C@@H]21, C11H16N4O**

32
O=C(Nc1cn[nH]n1)[C@@H]1C[C@H]2CCCC[C@@H]21 C11H16N4O
H 0.3760 -1.0009 1.0399
H 0.0509 0.8410 -2.9658
C 1.3655 -0.1168 -1.3925
H -0.0956 2.4686 -0.5206
H 3.5039 0.0919 -1.4502
N -4.7728 0.2007 2.2603
N -1.9855 1.1061 0.5393
C 2.7523 -0.7021 -1.4925
C 2.5538 -0.9608 1.0738
N -3.6838 0.9517 2.1476
C 0.0018 1.4144 -0.7810
H 2.9165 -1.2662 -2.4120
H 2.6194 -1.7065 1.8673
H 1.4133 1.8489 -2.3902
C -3.1635 0.5359 0.9963
C 2.8845 -1.6318 -0.2718
C 1.1701 0.6453 -0.0868
C -3.9792 -0.4694 0.4520
H 3.3199 -0.2096 1.2884
H 1.9888 1.3671 0.0082
H 2.2057 -2.4768 -0.4178
H -1.5700 1.8004 1.1359
H 1.0586 0.2633 2.0659
O -1.7641 -0.1383 -1.3396
C 0.7006 1.0683 -2.1255
H -3.8678 -1.0241 -0.4576
H -5.3881 0.2867 3.0472
H 0.6399 -0.9350 -1.4100
C 1.1801 -0.2639 1.1173
H 3.8920 -2.0468 -0.2185
C -1.3225 0.7168 -0.5962
N -5.0007 -0.6581 1.2891

Rotational constants (GHz): 1.214, 0.269, 0.250